Vibrations, computed (gas phase, harmonic)

C[C@H]1CCNC[C@@H]1CC[C@H]1CCNC1, C12H24N2

Vibrational wavenumbers, cm⁻¹: 26, 43, 56, 81, 103, 137, 183, 192, 207, 232, 262, 336, 355, 369, 392, 424, 459, 464, 514, 577, 624, 682, 767, 796, 797, 809, 839, 862, 879, 914, 928, 939, 962, 969, 982, 994, 1011, 1020, 1036, 1059, 1080, 1090, 1108, 1115, 1143, 1154, 1158, 1170, 1191, 1196, 1208, 1232, 1254, 1268, 1277, 1290, 1297, 1312, 1319, 1321, 1329, 1341, 1344, 1354, 1361, 1370, 1388, 1391, 1401, 1410, 1414, 1431, 1469, 1481, 1485, 1489, 1497, 1499, 1501, 1503, 1506, 1512, 1513, 1522, 2906, 2929, 2982, 3003, 3004, 3008, 3017, 3020, 3026, 3030, 3039, 3050, 3056, 3074, 3075, 3081, 3090, 3093, 3098, 3104, 3115, 3120, 3511, 3540
Zero-point energy: 933 kJ/mol
Entropy at 298.15 K (vibrations below 60 cm^-1 counted as 60): 502.7 J/(mol K)
Rotational constants (GHz): 1.599, 0.260, 0.241

C#CCC[SiH2]OC, C5H10OSi

Vibrational wavenumbers, cm⁻¹: 52, 56, 73, 96, 134, 169, 205, 314, 344, 470, 578, 644, 647, 677, 734, 758, 798, 887, 948, 959, 996, 1039, 1136, 1167, 1190, 1213, 1221, 1320, 1359, 1453, 1490, 1490, 1513, 1516, 2174, 2211, 2226, 3016, 3037, 3046, 3080, 3081, 3098, 3131, 3466
Zero-point energy: 354 kJ/mol
Entropy at 298.15 K (vibrations below 60 cm^-1 counted as 60): 415.3 J/(mol K)
Rotational constants (GHz): 6.492, 0.831, 0.768

OCC=C=CF, C4H5FO

Vibrational wavenumbers, cm⁻¹: 94, 113, 177, 232, 302, 379, 576, 706, 756, 861, 878, 1010, 1039, 1131, 1182, 1232, 1310, 1356, 1429, 1458, 1507, 2039, 3002, 3084, 3148, 3226, 3817
Zero-point energy: 216 kJ/mol
Entropy at 298.15 K (vibrations below 60 cm^-1 counted as 60): 341.3 J/(mol K)
Rotational constants (GHz): 8.306, 1.793, 1.585

N#CC[N@]1C[C@@H]1c1ccc([N+](=O)[O-])cc1, C10H9N3O2

Vibrational wavenumbers, cm⁻¹: 27, 44, 61, 82, 116, 157, 188, 263, 300, 321, 351, 363, 419, 438, 480, 514, 537, 555, 635, 642, 708, 754, 774, 813, 856, 867, 887, 906, 937, 981, 989, 1002, 1029, 1036, 1065, 1108, 1124, 1132, 1136, 1178, 1200, 1229, 1275, 1309, 1327, 1343, 1380, 1387, 1406, 1442, 1484, 1512, 1539, 1588, 1651, 1654, 2303, 3007, 3099, 3116, 3156, 3197, 3198, 3219, 3235, 3237
Zero-point energy: 474 kJ/mol
Entropy at 298.15 K (vibrations below 60 cm^-1 counted as 60): 475.4 J/(mol K)
Rotational constants (GHz): 1.195, 0.353, 0.300

COC(=O)C(=C=O)Cc1ccc(OC)cc1, C12H12O4

Vibrational wavenumbers, cm⁻¹: 18, 22, 38, 77, 90, 117, 118, 144, 156, 190, 229, 251, 263, 304, 338, 359, 422, 437, 450, 527, 537, 552, 568, 646, 702, 736, 757, 776, 815, 827, 844, 858, 946, 952, 976, 986, 1032, 1082, 1126, 1143, 1183, 1186, 1193, 1197, 1214, 1223, 1232, 1290, 1317, 1335, 1336, 1352, 1402, 1454, 1480, 1480, 1496, 1501, 1507, 1511, 1518, 1557, 1630, 1666, 1769, 2190, 3022, 3050, 3066, 3091, 3092, 3148, 3160, 3173, 3174, 3180, 3207, 3221
Zero-point energy: 575 kJ/mol
Entropy at 298.15 K (vibrations below 60 cm^-1 counted as 60): 530.8 J/(mol K)
Rotational constants (GHz): 1.611, 0.216, 0.207

CC(C)N(C)[C@H]1CCc2cnnc(N(C)C)c2NC1, C14H25N5

Vibrational wavenumbers, cm⁻¹: 31, 43, 56, 79, 95, 121, 150, 169, 192, 197, 227, 243, 250, 257, 264, 272, 300, 308, 322, 344, 354, 382, 398, 441, 451, 466, 486, 494, 540, 566, 587, 610, 618, 646, 671, 748, 774, 806, 830, 869, 894, 905, 927, 928, 950, 955, 967, 1000, 1033, 1042, 1077, 1077, 1091, 1095, 1119, 1125, 1137, 1151, 1162, 1189, 1192, 1203, 1216, 1220, 1248, 1254, 1267, 1271, 1301, 1314, 1323, 1338, 1365, 1371, 1384, 1396, 1402, 1407, 1410, 1417, 1423, 1442, 1446, 1458, 1480, 1487, 1489, 1490, 1494, 1497, 1505, 1507, 1508, 1511, 1516, 1520, 1522, 1530, 1534, 1596, 1642, 2930, 2964, 2992, 3001, 3020, 3034, 3037, 3041, 3066, 3082, 3082, 3088, 3096, 3101, 3104, 3110, 3110, 3119, 3125, 3128, 3134, 3149, 3152, 3166, 3537
Zero-point energy: 1027 kJ/mol
Entropy at 298.15 K (vibrations below 60 cm^-1 counted as 60): 581.2 J/(mol K)
Rotational constants (GHz): 0.751, 0.201, 0.177